**Torsional profiles, computed (gas phase, the rest relaxed at each angle, atoms numbered as in the SMILES, hydrogens last, ±0.1 kcal/mol)**

FC1=CCC[C@@H]1c1ccc(F)cc1

C5-C6-C7-C8 angle (degrees)	torsional energy (kcal/mol)
0	1.6
30	2.4
60	0.8
90	0.1
120	0.1
150	0.5
180	1.5
210	2.3
240	0.8
270	0.1
300	0.1
330	0.6

C[C@@H](N)P(C)C

C1-C2-P4-C5 angle (degrees)	torsional energy (kcal/mol)
0	4.7
30	2.5
60	0.0
90	1.7
120	4.7
150	2.5
180	0.7
210	2.8
240	5.8
270	4.2
300	2.7
330	3.5